Deprotonation enthalpies (computed, gas phase, 298.15 K, ±2 kJ/mol)

**CC(=O)S(C)=O**

ion formed         atom  deprotonation enthalpy (kJ/mol)
[CH2-]C(=O)S(C)=O  C     1449.5
[CH2-]S(=O)C(C)=O  C     1531.0

**CS(=O)(=O)c1ccc2nc(S)[nH]c2c1**

ion formed                          atom  deprotonation enthalpy (kJ/mol)
CS(=O)(=O)c1ccc2nc([S-])[nH]c2c1    S     1325.2
CS(=O)(=O)c1ccc2nc(S)[n-]c2c1       N     1350.0
[CH2-]S(=O)(=O)c1ccc2nc(S)[nH]c2c1  C     1517.1

**CC(=O)OCC(=O)CC(=O)O**

ion formed                 atom  deprotonation enthalpy (kJ/mol)
CC(=O)OCC(=O)[CH-]C(=O)O   C     1365.3
CC(=O)OCC(=O)CC(=O)[O-]    O     1386.1
[CH2-]C(=O)OCC(=O)CC(=O)O  C     1462.4

**O=C1OCCC1C1CC1**

ion formed         atom  deprotonation enthalpy (kJ/mol)
O=C1OCC[C-]1C1CC1  C     1532.0

**NC(Cl)C(=O)NCc1ccc(C(F)(F)F)cc1**

ion formed                          atom  deprotonation enthalpy (kJ/mol)
NC(Cl)C(=O)[N-]Cc1ccc(C(F)(F)F)cc1  N     1419.3
N[C-](Cl)C(=O)NCc1ccc(C(F)(F)F)cc1  C     1512.2